Bond dissociation enthalpies, computed (isolated molecules, 298.15 K, some bonds left out, machine-learned potential, ±0.02 eV):

COc1nc(F)c[nH]1:

| bond | radicals formed | bond dissociation enthalpy (eV) |
| --- | --- | --- |
| C-F | COc1n[c]c[nH]1 + fluorine atom ([F]) | 5.624 |
| C-H | COc1nc(F)[c][nH]1 + hydrogen atom ([H]) | 5.122 |
| C-O | methoxy radical (C[O]) + Fc1c[nH][c]n1 | 4.801 |
| C-H | [CH2]Oc1nc(F)c[nH]1 + hydrogen atom ([H]) | 4.313 |
| N-H | COC1=NC(F)=C[N]1 + hydrogen atom ([H]) | 3.625 |
| C-O | methyl radical ([CH3]) + [O]c1nc(F)c[nH]1 | 2.304 |

O=CCS(=O)(=O)NCC1CC1:

| bond | radicals formed | bond dissociation enthalpy (eV) |
| --- | --- | --- |
| C-H | O=CCS(=O)(=O)NCC1[CH]C1 + hydrogen atom ([H]) | 4.742 |
| C-H | O=CCS(=O)(=O)NC[C]1CC1 + hydrogen atom ([H]) | 4.682 |
| N-H | O=CCS(=O)(=O)[N]CC1CC1 + hydrogen atom ([H]) | 4.440 |
| C-H | O=C[CH]S(=O)(=O)NCC1CC1 + hydrogen atom ([H]) | 4.189 |
| C-C | [CH2]NS(=O)(=O)CC=O + [CH]1CC1 | 4.152 |
| C-H | O=CCS(=O)(=O)N[CH]C1CC1 + hydrogen atom ([H]) | 4.085 |
| C-H | O=[C]CS(=O)(=O)NCC1CC1 + hydrogen atom ([H]) | 3.932 |
| C-N | [NH]S(=O)(=O)CC=O + [CH2]C1CC1 | 3.853 |
| C-C | formyl radical ([CH]=O) + [CH2]S(=O)(=O)NCC1CC1 | 3.641 |
| N-S | O=CC[S](=O)=O + [NH]CC1CC1 | 3.372 |
| C-S | [CH2]C=O + O=[S](=O)NCC1CC1 | 2.832 |

CN=C(CC#N)c1ccc(N)cc1:

| bond | radicals formed | bond dissociation enthalpy (eV) |
| --- | --- | --- |
| C-H | CN=C(CC#N)c1c[c]c(N)cc1 + hydrogen atom ([H]) | 4.913 |
| C-H | CN=C(CC#N)c1[c]cc(N)cc1 + hydrogen atom ([H]) | 4.815 |
| C-C | [CH2]C(=NC)c1ccc(N)cc1 + [C]#N | 4.737 |
| C-N | CN=C(CC#N)c1cc[c]cc1 + amino radical ([NH2]) | 4.573 |
| C-C | CN=[C]CC#N + Nc1cc[c]cc1 | 4.503 |
| N-H | CN=C(CC#N)c1ccc([NH])cc1 + hydrogen atom ([H]) | 3.951 |
| C-H | CN=C([CH]C#N)c1ccc(N)cc1 + hydrogen atom ([H]) | 3.765 |
| C-H | [CH2]N=C(CC#N)c1ccc(N)cc1 + hydrogen atom ([H]) | 3.587 |
| C-C | CN=[C]c1ccc(N)cc1 + [CH2]C#N | 3.353 |
| C-N | methyl radical ([CH3]) + [N]=C(CC#N)c1ccc(N)cc1 | 3.202 |

CSc1ncccc1CN:

| bond | radicals formed | bond dissociation enthalpy (eV) |
| --- | --- | --- |
| C-H | CSc1nc[c]cc1CN + hydrogen atom ([H]) | 4.935 |
| C-H | CSc1ncc[c]c1CN + hydrogen atom ([H]) | 4.852 |
| C-H | CSc1n[c]ccc1CN + hydrogen atom ([H]) | 4.677 |
| N-H | CSc1ncccc1C[NH] + hydrogen atom ([H]) | 4.320 |
| C-C | CSc1[c]cccn1 + [CH2]N | 4.211 |
| C-H | [CH2]Sc1ncccc1CN + hydrogen atom ([H]) | 4.118 |
| C-S | C[S] + NCc1[c]nccc1 | 3.672 |
| C-H | CSc1ncccc1[CH]N + hydrogen atom ([H]) | 3.476 |
| C-S | methyl radical ([CH3]) + NCc1cccnc1[S] | 3.216 |
| C-N | [CH2]c1cccnc1SC + amino radical ([NH2]) | 3.183 |

O=CC(O)C(=O)OCS:

| bond | radicals formed | bond dissociation enthalpy (eV) |
| --- | --- | --- |
| O-H | [O]C(C=O)C(=O)OCS + hydrogen atom ([H]) | 4.778 |
| C-O | O=[C]C(O)C=O + [O]CS | 4.272 |
| C-H | O=CC(O)C(=O)O[CH]S + hydrogen atom ([H]) | 4.227 |
| C-H | O=[C]C(O)C(=O)OCS + hydrogen atom ([H]) | 3.934 |
| S-H | O=CC(O)C(=O)OC[S] + hydrogen atom ([H]) | 3.805 |
| C-O | O=C[CH]C(=O)OCS + hydroxyl radical ([OH]) | 3.775 |
| C-O | [O]C(=O)C(O)C=O + [CH2]S | 3.673 |
| C-H | O=C[C](O)C(=O)OCS + hydrogen atom ([H]) | 3.289 |
| C-S | [CH2]OC(=O)C(O)C=O + sulfanyl radical ([SH]) | 3.245 |
| C-C | O=C[CH]O + O=[C]OCS | 3.050 |
| C-C | formyl radical ([CH]=O) + O=C([CH]O)OCS | 2.838 |

CC(=O)C1CCCC(c2ccccc2)N1:

| bond | radicals formed | bond dissociation enthalpy (eV) |
| --- | --- | --- |
| C-H | CC(=O)C1CCCC(c2[c]cccc2)N1 + hydrogen atom ([H]) | 4.905 |
| C-H | CC(=O)C1CCCC(c2cc[c]cc2)N1 + hydrogen atom ([H]) | 4.891 |
| C-H | CC(=O)C1CCCC(c2c[c]ccc2)N1 + hydrogen atom ([H]) | 4.872 |
| C-H | CC(=O)C1CC[CH]C(c2ccccc2)N1 + hydrogen atom ([H]) | 4.353 |
| C-H | CC(=O)C1[CH]CCC(c2ccccc2)N1 + hydrogen atom ([H]) | 4.317 |
| C-H | CC(=O)C1C[CH]CC(c2ccccc2)N1 + hydrogen atom ([H]) | 4.304 |
| C-C | CC(=O)C1CCC[CH]N1 + phenyl radical ([c]1ccccc1) | 4.150 |
| C-H | [CH2]C(=O)C1CCCC(c2ccccc2)N1 + hydrogen atom ([H]) | 4.135 |
| N-H | CC(=O)C1CCCC(c2ccccc2)[N]1 + hydrogen atom ([H]) | 4.106 |
| C-C | methyl radical ([CH3]) + O=[C]C1CCCC(c2ccccc2)N1 | 3.597 |
| C-H | CC(=O)C1CCC[C](c2ccccc2)N1 + hydrogen atom ([H]) | 3.536 |
| C-C | acetyl radical (C[C]=O) + [CH]1CCCC(c2ccccc2)N1 | 3.278 |

CC(=O)NC1CCCC(N)O1:

| bond | radicals formed | bond dissociation enthalpy (eV) |
| --- | --- | --- |
| N-H | CC(=O)[N]C1CCCC(N)O1 + hydrogen atom ([H]) | 4.713 |
| N-H | CC(=O)NC1CCCC([NH])O1 + hydrogen atom ([H]) | 4.445 |
| C-H | CC(=O)NC1CC[CH]C(N)O1 + hydrogen atom ([H]) | 4.373 |
| C-H | CC(=O)NC1[CH]CCC(N)O1 + hydrogen atom ([H]) | 4.365 |
| C-H | CC(=O)NC1C[CH]CC(N)O1 + hydrogen atom ([H]) | 4.296 |
| C-H | [CH2]C(=O)NC1CCCC(N)O1 + hydrogen atom ([H]) | 4.272 |
| C-N | CC([NH])=O + NC1CCC[CH]O1 | 4.161 |
| C-N | acetyl radical (C[C]=O) + [NH]C1CCCC(N)O1 | 4.126 |
| C-H | CC(=O)NC1CCC[C](N)O1 + hydrogen atom ([H]) | 4.095 |
| C-H | CC(=O)N[C]1CCCC(N)O1 + hydrogen atom ([H]) | 4.046 |
| C-N | CC(=O)NC1CCC[CH]O1 + amino radical ([NH2]) | 3.933 |
| C-C | methyl radical ([CH3]) + NC1CCCC(N[C]=O)O1 | 3.840 |

C=CCCC(C=C)SC:

| bond | radicals formed | bond dissociation enthalpy (eV) |
| --- | --- | --- |
| C-H | [CH]=CCCC(C=C)SC + hydrogen atom ([H]) | 4.844 |
| C-H | [CH]=CC(CCC=C)SC + hydrogen atom ([H]) | 4.838 |
| C-H | C=[C]C(CCC=C)SC + hydrogen atom ([H]) | 4.749 |
| C-H | C=[C]CCC(C=C)SC + hydrogen atom ([H]) | 4.679 |
| C-C | vinyl radical ([CH]=C) + [CH2]CC(C=C)SC | 4.385 |
| C-H | C=CC[CH]C(C=C)SC + hydrogen atom ([H]) | 4.289 |
| C-C | C=CCC[CH]SC + vinyl radical ([CH]=C) | 4.116 |
| C-H | [CH2]SC(C=C)CCC=C + hydrogen atom ([H]) | 4.080 |
| C-H | C=C[CH]CC(C=C)SC + hydrogen atom ([H]) | 3.738 |
| C-H | C=CCC[C](C=C)SC + hydrogen atom ([H]) | 3.578 |
| C-C | allyl radical ([CH2]C=C) + [CH2]C(C=C)SC | 3.266 |
| C-S | C=CCCC([S])C=C + methyl radical ([CH3]) | 3.256 |
| C-C | [CH2]CC=C + C=C[CH]SC | 3.143 |
| C-S | C=C[CH]CCC=C + C[S] | 2.620 |